Computed geometry (isolated molecules, Å, at the energy minimum)

CCCC1CC1, C6H12:

Rotational constants (GHz): 10.465, 1.636, 1.561

18
C6H12
H 1.7955 -2.2660 -0.8199
H 1.7389 -2.3581 1.6920
C 0.3687 -1.1161 0.4513
H -0.8489 0.3829 1.3703
C 1.6587 -1.3392 -0.2845
H -0.3478 -1.9266 0.4043
H -2.3165 2.0839 0.1527
H 0.5761 0.9982 0.5570
C -1.0679 0.5701 -0.7599
C 1.6261 -1.3942 1.2206
C -1.6718 1.9659 -0.7186
H -0.4434 0.4589 -1.6490
H -1.8635 -0.1740 -0.8468
C -0.2314 0.2634 0.4753
H -0.8908 2.7245 -0.6562
H 2.1195 -0.4765 -0.7439
H 2.0663 -0.5693 1.7615
H -2.2679 2.1723 -1.6062

C#C/C=C(\C[Si](C)(C)c1cnn[nH]1)C(C)C, C12H19N3Si:

Rotational constants (GHz): 0.538, 0.396, 0.374

35
C12H19N3Si
H -2.9899 2.0132 -1.4192
H 2.5250 -1.7072 0.7389
C -0.0388 -0.8419 -3.6163
Si -1.3002 0.8000 -0.0781
H 0.7745 1.2627 -2.4561
H -2.2995 0.6656 -2.3328
C 0.6621 -1.3460 -0.1719
C -1.9035 1.3806 1.5869
H -0.5502 -0.6394 -4.5251
H -2.2895 2.3984 1.5187
C -0.7937 -1.0332 -0.0154
C 0.7067 2.9518 0.1648
N 1.7085 3.5001 -0.5727
C 0.5482 -1.1185 -2.5939
C 1.2487 -1.3877 -1.3844
C 0.1287 1.9054 -0.5290
C 1.4834 -1.6349 1.0597
H -2.7123 0.7413 1.9445
H -1.1700 -1.4386 0.9262
C 1.0853 -2.9751 1.6796
H 1.6469 0.4503 1.6648
H -1.3543 -1.5171 -0.8191
H 1.1829 -3.7862 0.9594
H -1.1110 1.3701 2.3348
C -2.6510 0.9793 -1.3493
N 1.7913 2.8514 -1.7004
C 1.3794 -0.5154 2.0930
H 0.3664 -0.4480 2.4926
N 0.8481 1.9046 -1.6809
H -3.5090 0.3572 -1.0881
H 2.0478 -0.7171 2.9297
H 2.3043 -1.6106 -1.4676
H 0.4590 3.3351 1.1388
H 0.0534 -2.9547 2.0318
H 1.7224 -3.1951 2.5360

CN(C)[C@H]1CCC[C@H]2OCCC[C@H]2CC1, C13H25NO:

Rotational constants (GHz): 1.185, 0.359, 0.331

40
C13H25NO
C 0.9483 -0.9526 -1.5173
H -0.2302 -0.4421 1.3770
H -1.7831 -1.1163 1.7950
H 2.9516 -1.8021 -3.0345
H -3.3269 1.7533 3.0148
C -0.5062 2.3385 1.1257
C 3.2065 -1.7074 -1.9804
C -0.9923 -1.9280 -0.0084
H 1.5264 -1.9761 0.8780
C -1.6151 2.7150 2.1005
H 1.0655 -0.7887 -2.5933
O -2.9673 0.8940 1.2379
H -1.8304 2.3356 -0.5248
C -1.1849 -0.7558 0.9565
C -0.0543 1.3998 -1.1914
H -2.2545 3.4765 1.6492
C -0.4343 -1.5973 -1.3890
H 2.0333 0.8596 -1.2199
H -1.9703 -2.3908 -0.1651
H -2.5135 0.0697 -0.5136
H 1.2028 0.3367 0.2112
H 0.0425 3.2265 0.8046
H -0.3766 -2.6924 0.4676
H -0.5547 1.0837 -2.1101
C -1.9460 0.4322 0.3460
H -1.2058 3.1284 3.0242
C 1.0931 0.4312 -0.8667
H 2.9794 -1.0221 0.5382
H 3.6914 -0.7314 -1.8232
C 2.4023 -1.9093 0.2386
H -1.1499 -0.9534 -1.9054
H 3.0229 -2.7856 0.4249
H 3.9354 -2.4801 -1.7369
C -2.4564 1.4930 2.4162
H -0.3921 -2.5228 -1.9654
N 2.0214 -1.8973 -1.1639
H 0.3691 2.3820 -1.4138
C -1.1015 1.6389 -0.0964
H -1.8613 0.7678 2.9847
H 0.2155 1.6892 1.6287

CN(C)[C@H]1CCC[C@@H]2OCCC[C@H]2CC1, C13H25NO:

Rotational constants (GHz): 1.193, 0.346, 0.300

40
C13H25NO
C -0.2560 0.1701 -2.1671
C -1.9135 -2.9664 1.3029
H 3.2869 3.0526 -0.1679
H 4.5982 1.3092 0.9648
H -3.8687 -1.2017 -0.7360
H -3.8255 -1.1136 1.0359
H -2.6073 -3.8010 1.3999
C 3.4184 2.0773 -0.6568
C 2.5073 0.8401 1.2845
H -1.8321 0.8567 0.4416
H -0.4574 0.2945 -3.2316
H 2.6624 0.0194 1.9877
H 0.9891 2.6562 -0.0352
N -2.2379 -2.2128 0.1086
C -3.6138 -1.7532 0.1657
H 4.2191 2.1669 -1.3885
O 2.2513 1.7578 -1.3886
C 0.0578 0.4378 1.4320
H 0.1200 2.2923 -2.3282
H -0.9038 -3.3675 1.2205
C -1.3979 -0.6728 -1.5966
H 3.9520 0.0787 -0.1212
H -4.2708 -2.6201 0.2248
H 0.3611 -0.3082 2.1734
C 1.0843 1.6970 -0.5694
H -0.0632 1.3749 1.9851
H 1.3771 -0.3483 -0.0777
H -0.2867 -1.6499 -0.0623
H 0.6855 -0.3803 -2.1121
H -1.5164 -1.5668 -2.2117
H -1.9048 -0.3034 1.7281
H -0.9999 1.8800 -1.0573
H -2.3231 -0.0966 -1.6935
H -1.9755 -2.3736 2.2296
C -1.3022 0.0077 0.8723
C -1.2551 -1.1479 -0.1504
C 1.2357 0.5872 0.4707
H 2.3627 1.7466 1.8830
C 3.7206 1.0186 0.3843
C -0.0780 1.5623 -1.5430